Computed proton affinities (gas phase, 298.15 K, ±1.9 kJ/mol)

**C1NC2COSC2N1**

{"ion_formed": "C1NC2COSC2[NH2+]1", "atom": "N", "proton_affinity_kj_per_mol": 918.3}
{"ion_formed": "C1NC2SOCC2[NH2+]1", "atom": "N", "proton_affinity_kj_per_mol": 912.8}
{"ion_formed": "C1NC2CO[SH+]C2N1", "atom": "S", "proton_affinity_kj_per_mol": 842.0}

**C1NC2CSC2O1**

{"ion_formed": "C1[NH2+]C2CSC2O1", "atom": "N", "proton_affinity_kj_per_mol": 883.4}
{"ion_formed": "C1NC2C[SH+]C2O1", "atom": "S", "proton_affinity_kj_per_mol": 832.2}
{"ion_formed": "C1NC2CSC2[OH+]1", "atom": "O", "proton_affinity_kj_per_mol": 786.3}

**C1NC2CSNC2CO1**

{"ion_formed": "C1NC2CS[NH2+]C2CO1", "atom": "N", "proton_affinity_kj_per_mol": 931.9}
{"ion_formed": "C1[NH2+]C2CSNC2CO1", "atom": "N", "proton_affinity_kj_per_mol": 925.1}
{"ion_formed": "C1NC2C[SH+]NC2CO1", "atom": "S", "proton_affinity_kj_per_mol": 872.6}

**C1NC2NCOC2N1**

{"ion_formed": "C1NC2OCNC2[NH2+]1", "atom": "N", "proton_affinity_kj_per_mol": 935.0}
{"ion_formed": "C1NC2[NH2+]COC2N1", "atom": "N", "proton_affinity_kj_per_mol": 926.7}
{"ion_formed": "C1NC2NCOC2[NH2+]1", "atom": "N", "proton_affinity_kj_per_mol": 919.9}